Reaction energies, computed (gas phase, 298.15 K, from a machine-learned potential, ±0.8 kcal/mol):

reaction: type; ΔH (kcal/mol); Gibbs energy of reaction (kcal/mol); log10 K
NC(=O)Nc1ccc([N+](=O)[O-])c([N+](=O)[O-])c1 + O -> NC(=O)Nc1ccc([N+](=O)[O-])cc1 + O[N+](=O)[O-]: reverse of the nitration of the aromatic ring with nitric acid; 19.0; 17.4; -12.8
CC(O)(C#N)CCNC(=O)C(N)F -> CC(=O)CCNC(=O)C(N)F + C#N: reverse of the addition of hydrogen cyanide to the carbonyl group; 15.2; 1.1; -0.8
CC=NCOC + CC=O -> COCN=CCC=O + C: reverse of the exchange of groups with methane; -0.4; 1.2; -0.9
COC=O + Cc1cncc(C(F)(F)F)c1 -> COC(=O)c1cncc(C(F)(F)F)c1 + C: reverse of the exchange of groups with methane; -8.0; -5.1; 3.7